Conformers (calculated, isolated molecules, atoms numbered as in the SMILES, hydrogens last, ±0.1 kcal/mol)

N#C[C@@H](S)C[N+](=O)[O-]:

conformer  shape                                                   ΔE (kcal/mol)
1          C2-C3-S4-H10 52°; C2-C3-C5-N6 173°; C3-C5-N6-O7 139°    0.00
2          C2-C3-S4-H10 55°; C2-C3-C5-N6 64°; C3-C5-N6-O7 -154°    0.40
3          C2-C3-S4-H10 59°; C2-C3-C5-N6 -68°; C3-C5-N6-O7 -167°   0.84
4          C2-C3-S4-H10 -71°; C2-C3-C5-N6 169°; C3-C5-N6-O7 136°   1.26
5          C2-C3-S4-H10 -166°; C2-C3-C5-N6 66°; C3-C5-N6-O7 -153°  1.60

N#C[C@@H]([SiH3])CC=O:

conformer  shape                                ΔE (kcal/mol)
1          C2-C3-C5-C6 161°; C3-C5-C6-O7 -6°    0.00
2          C2-C3-C5-C6 73°; C3-C5-C6-O7 9°      0.29
3          C2-C3-C5-C6 -74°; C3-C5-C6-O7 -13°   0.35
4          C2-C3-C5-C6 64°; C3-C5-C6-O7 124°    1.37
5          C2-C3-C5-C6 -62°; C3-C5-C6-O7 -127°  2.07